Conformers of C=C[C@H](OC(=O)CSC)C(N)=O, computed (isolated molecules, atoms numbered as in the SMILES, hydrogens last, machine-learned potential, ±0.4 kJ/mol)

conformer	shape	relative energy (kJ/mol)
1	C1-C2-C3-O4 -4°; C2-C3-O4-C5 154°; C3-O4-C5-O6 -5°; O4-C5-C7-S8 -81°; C5-C7-S8-C9 -67°	0.0
2	C1-C2-C3-O4 -131°; C2-C3-O4-C5 162°; C3-O4-C5-O6 -5°; O4-C5-C7-S8 -82°; C5-C7-S8-C9 -68°	4.1
3	C1-C2-C3-O4 -131°; C2-C3-O4-C5 162°; C3-O4-C5-O6 -5°; O4-C5-C7-S8 -65°; C5-C7-S8-C9 89°	10.7
4	C1-C2-C3-O4 -114°; C2-C3-O4-C5 149°; C3-O4-C5-O6 7°; O4-C5-C7-S8 93°; C5-C7-S8-C9 72°; hydrogen bond N11-H···O6 2.09 Å	11.7
5	C1-C2-C3-O4 -125°; C2-C3-O4-C5 167°; C3-O4-C5-O6 -5°; O4-C5-C7-S8 93°; C5-C7-S8-C9 72°	15.4